## Conformers, computed (isolated molecules, atoms numbered as in the SMILES, hydrogens last, ±0.4 kJ/mol)

### C=CN1[C@H]2C[C@@H](C(=O)O)[C@](Br)([C@H](CC)Sc3cccnc3)[C@H]21

conformer,shape,relative energy (kJ/mol)
1,C1-C2-N3-C4 113°; C5-C6-C7-O8 -151°; C6-C7-O9-H30 178°; C6-C10-C12-C13 59°; C10-C12-C13-C14 154°,0.00
2,C1-C2-N3-C4 -150°; C5-C6-C7-O8 -167°; C6-C7-O9-H30 -177°; C6-C10-C12-C13 -174°; C10-C12-C13-C14 161°,22.33
3,C1-C2-N3-C4 155°; C5-C6-C7-O8 19°; C6-C7-O9-H30 -178°; C6-C10-C12-C13 61°; C10-C12-C13-C14 160°,26.13
4,C1-C2-N3-C4 55°; C5-C6-C7-O8 19°; C6-C7-O9-H30 -177°; C6-C10-C12-C13 -61°; C10-C12-C13-C14 157°,31.70
5,C1-C2-N3-C4 44°; C5-C6-C7-O8 -179°; C6-C7-O9-H30 -180°; C6-C10-C12-C13 -47°; C10-C12-C13-C14 -180°,36.50

### CS(=O)(=O)[C@H]1CCC(=O)[C@H](N)C1

conformer,shape,relative energy (kJ/mol)
1,C1-S2-C5-C6 169°; C8-C10-N11-H22 -37°,0.00
2,C1-S2-C5-C6 68°; C8-C10-N11-H22 18°; hydrogen bond N11-H···O9 2.17 Å,1.90
3,C1-S2-C5-C6 171°; C8-C10-N11-H22 -180°,6.56
4,C1-S2-C5-C6 167°; C8-C10-N11-H22 145°,8.63
5,C1-S2-C5-C6 58°; C8-C10-N11-H22 151°,9.21

### CCc1nnn([C@H](Nc2cnco2)C(=O)OC)n1

conformer,shape,relative energy (kJ/mol)
1,C1-C2-C3-N4 86°; N5-N6-C7-N8 -118°; N6-C7-N8-C9 57°; C7-N8-C9-C10 8°; N6-C7-C14-O15 113°,0.00
2,C1-C2-C3-N4 74°; N5-N6-C7-N8 -112°; N6-C7-N8-C9 50°; C7-N8-C9-C10 -122°; N6-C7-C14-O15 110°,2.24
3,C1-C2-C3-N4 98°; N5-N6-C7-N8 -109°; N6-C7-N8-C9 86°; C7-N8-C9-C10 -19°; N6-C7-C14-O15 132°,3.51
4,C1-C2-C3-N4 -130°; N5-N6-C7-N8 -112°; N6-C7-N8-C9 51°; C7-N8-C9-C10 -121°; N6-C7-C14-O15 110°,3.55
5,C1-C2-C3-N4 76°; N5-N6-C7-N8 74°; N6-C7-N8-C9 52°; C7-N8-C9-C10 -117°; N6-C7-C14-O15 112°,5.13

### O=C(O)C[C@H](CCC(F)(F)F)c1ccccc1

conformer,shape,relative energy (kJ/mol)
1,O1-C2-O3-H18 1°; O1-C2-C4-C5 -128°; C2-C4-C5-C6 -179°; C4-C5-C6-C7 177°; C5-C6-C7-C8 -178°,0.00
2,O1-C2-O3-H18 0°; O1-C2-C4-C5 121°; C2-C4-C5-C6 -58°; C4-C5-C6-C7 177°; C5-C6-C7-C8 180°,0.64
3,O1-C2-O3-H18 -1°; O1-C2-C4-C5 -18°; C2-C4-C5-C6 -67°; C4-C5-C6-C7 -66°; C5-C6-C7-C8 -178°,3.90
4,O1-C2-O3-H18 0°; O1-C2-C4-C5 110°; C2-C4-C5-C6 -54°; C4-C5-C6-C7 -59°; C5-C6-C7-C8 -173°,5.18
5,O1-C2-O3-H18 0°; O1-C2-C4-C5 -57°; C2-C4-C5-C6 60°; C4-C5-C6-C7 51°; C5-C6-C7-C8 63°,6.30